Isomers, calculated (isolated molecules, 298.15 K)

**C12H24N2O2 (±0.7 kcal/mol)**

isomer: relative enthalpy (kcal/mol)
- CN[C@H]1C[C@H](CO)[C@@]2(O)NCCCC[C@@H]2C1: 0.0
- NC[C@H](CO)[C@H]1C[C@H]2C[C@H]2COC[C@H]1CN: 39.4

**C9H11NO3S2 (±0.7 kcal/mol)**

- CS(=O)(=O)CNC(=O)c1cccc(S)c1: 0.0
- CS(=O)(=O)c1cccc(C(=O)NCS)c1: 1.9
- CS(=O)(=O)CC(=O)SCc1ccncc1: 13.2

**C14H14BN5O4 (±0.3 kcal/mol)**

- C#Cc1n[nH]c(/C=C\Oc2oc(B(O)O)c(CN)c2[C@H](N)C#C)n1: 0.0
- C#Cc1n[nH]c(/C=C/Oc2oc(B(O)O)c(CN)c2[C@H](N)C#C)n1: 6.3

**C12H13NO4 (±0.3 kcal/mol)**

- O=CC[C@H](Cc1ccc([N+](=O)[O-])cc1)[C@H]1CO1: 0.0
- O=CC[C@H](Cc1ccc([N+](=O)[O-])cc1)[C@@H]1CO1: 0.8

**C16H17N3O4S (±0.3 kcal/mol)**

- CO[C@H]1C[C@H](S(=O)(=O)c2ccccc2)[C@@H](C(=O)c2cnnnc2)C1: 0.0
- CO[C@@H]1C[C@H](S(=O)(=O)c2ccccc2)[C@@H](C(=O)c2cnnnc2)C1: 0.4
- CO[C@H]1C[C@H](C(=O)c2cnnnc2)[C@H](S(=O)(=O)c2ccccc2)C1: 2.0
- CO[C@H]1C[C@@H](C(=O)c2cnnnc2)[C@@H](S(=O)(=O)c2ccccc2)C1: 4.7

**C14H18N2 (±0.7 kcal/mol)**

- N#CC[C@@H]1CC[C@@H](c2ccc(N)cc2)CC1: 0.0
- CN(C)[C@H]1CC[C@H](c2ccc(C#N)cc2)C1: 21.4
- Cc1ccc([C@](N)(C#N)CC2CCC2)cc1: 27.9
- CN(C)[C@@H]1C=C[C@H](c2ccc(N)cc2)C=C1: 37.0

**C7H11NO (±0.19 kcal/mol)**

- C=CCN/C=C\[C@H]1CO1: 0.0
- C=CCN/C=C/[C@H]1CO1: 0.6

**C4H6BNO3 (±0.19 kcal/mol)**

- O=C/N=C/C=C/B(O)O: 0.0
- O=C/N=C/C=C\B(O)O: 1.4
- O=C/N=C\C=C\B(O)O: 1.7
- O=C/N=C\C=C/B(O)O: 3.3